**Calculated electron affinities of radicals (gas phase, 298.15 K, machine-learned potential, ±3 kJ/mol)**

radical: anion; electron affinity (kJ/mol)
COCC1[N]C1c1ccc([N+](=O)[O-])cc1: COCC1[N-]C1c1ccc([N+](=O)[O-])cc1; 195.9